Bond dissociation enthalpy by substituent (calculated, isolated molecules, 298.15 K, ±2 kJ/mol)

{"substituent": "vinyl", "molecule": "C=CCC(C)CC1CC1", "product": "[CH2]C=C + C[CH]CC1CC1", "bond_dissociation_enthalpy_kj_per_mol": 307}
{"substituent": "phenyl", "molecule": "CC(Cc1ccccc1)CC1CC1", "product": "C[CH]CC1CC1 + [CH2]c1ccccc1", "bond_dissociation_enthalpy_kj_per_mol": 320}
{"substituent": "ethynyl", "molecule": "C#CCC(C)CC1CC1", "product": "C#C[CH2] + C[CH]CC1CC1", "bond_dissociation_enthalpy_kj_per_mol": 327}
{"substituent": "dimethylamino", "molecule": "CC(CC1CC1)CN(C)C", "product": "C[CH]CC1CC1 + [CH2]N(C)C", "bond_dissociation_enthalpy_kj_per_mol": 334}
{"substituent": "methylthio", "molecule": "CSCC(C)CC1CC1", "product": "[CH2]SC + C[CH]CC1CC1", "bond_dissociation_enthalpy_kj_per_mol": 337}
{"substituent": "amino", "molecule": "CC(CN)CC1CC1", "product": "C[CH]CC1CC1 + [CH2]N", "bond_dissociation_enthalpy_kj_per_mol": 337}
{"substituent": "formyl", "molecule": "CC(CC=O)CC1CC1", "product": "C[CH]CC1CC1 + [CH2]C=O", "bond_dissociation_enthalpy_kj_per_mol": 341}
{"substituent": "acetamido", "molecule": "CC(=O)NCC(C)CC1CC1", "product": "[CH2]NC(C)=O + C[CH]CC1CC1", "bond_dissociation_enthalpy_kj_per_mol": 344}
{"substituent": "mercapto", "molecule": "CC(CS)CC1CC1", "product": "C[CH]CC1CC1 + [CH2]S", "bond_dissociation_enthalpy_kj_per_mol": 345}
{"substituent": "acetyl", "molecule": "CC(=O)CC(C)CC1CC1", "product": "[CH2]C(C)=O + C[CH]CC1CC1", "bond_dissociation_enthalpy_kj_per_mol": 347}
{"substituent": "cyano", "molecule": "CC(CC#N)CC1CC1", "product": "C[CH]CC1CC1 + [CH2]C#N", "bond_dissociation_enthalpy_kj_per_mol": 347}
{"substituent": "cyclopropyl", "molecule": "CC(CC1CC1)CC1CC1", "product": "C[CH]CC1CC1 + [CH2]C1CC1", "bond_dissociation_enthalpy_kj_per_mol": 354}
{"substituent": "methoxycarbonyl", "molecule": "COC(=O)CC(C)CC1CC1", "product": "[CH2]C(=O)OC + C[CH]CC1CC1", "bond_dissociation_enthalpy_kj_per_mol": 356}
{"substituent": "carboxy", "molecule": "CC(CC(=O)O)CC1CC1", "product": "C[CH]CC1CC1 + [CH2]C(=O)O", "bond_dissociation_enthalpy_kj_per_mol": 356}
{"substituent": "hydroxy", "molecule": "CC(CO)CC1CC1", "product": "C[CH]CC1CC1 + [CH2]O", "bond_dissociation_enthalpy_kj_per_mol": 356}
{"substituent": "carbamoyl", "molecule": "CC(CC(N)=O)CC1CC1", "product": "C[CH]CC1CC1 + [CH2]C(N)=O", "bond_dissociation_enthalpy_kj_per_mol": 357}
{"substituent": "methoxy", "molecule": "COCC(C)CC1CC1", "product": "[CH2]OC + C[CH]CC1CC1", "bond_dissociation_enthalpy_kj_per_mol": 359}
{"substituent": "tert-butyl", "molecule": "CC(CC1CC1)CC(C)(C)C", "product": "C[CH]CC1CC1 + [CH2]C(C)(C)C", "bond_dissociation_enthalpy_kj_per_mol": 359}
{"substituent": "methyl", "molecule": "CCC(C)CC1CC1", "product": "[CH2]C + C[CH]CC1CC1", "bond_dissociation_enthalpy_kj_per_mol": 362}
{"substituent": "ethyl", "molecule": "CCCC(C)CC1CC1", "product": "[CH2]CC + C[CH]CC1CC1", "bond_dissociation_enthalpy_kj_per_mol": 364}
{"substituent": "isopropyl", "molecule": "CC(C)CC(C)CC1CC1", "product": "[CH2]C(C)C + C[CH]CC1CC1", "bond_dissociation_enthalpy_kj_per_mol": 364}
{"substituent": "aminomethyl", "molecule": "CC(CCN)CC1CC1", "product": "C[CH]CC1CC1 + [CH2]CN", "bond_dissociation_enthalpy_kj_per_mol": 365}
{"substituent": "hydroxymethyl", "molecule": "CC(CCO)CC1CC1", "product": "C[CH]CC1CC1 + [CH2]CO", "bond_dissociation_enthalpy_kj_per_mol": 365}
{"substituent": "chloro", "molecule": "CC(CCl)CC1CC1", "product": "C[CH]CC1CC1 + [CH2]Cl", "bond_dissociation_enthalpy_kj_per_mol": 369}
{"substituent": "H", "molecule": "CC(C)CC1CC1", "product": "[CH3] + C[CH]CC1CC1", "bond_dissociation_enthalpy_kj_per_mol": 369}
{"substituent": "benzyl", "molecule": "CC(CCc1ccccc1)CC1CC1", "product": "C[CH]CC1CC1 + [CH2]Cc1ccccc1", "bond_dissociation_enthalpy_kj_per_mol": 370}
{"substituent": "acetoxy", "molecule": "CC(=O)OCC(C)CC1CC1", "product": "[CH2]OC(C)=O + C[CH]CC1CC1", "bond_dissociation_enthalpy_kj_per_mol": 371}
{"substituent": "bromo", "molecule": "CC(CBr)CC1CC1", "product": "C[CH]CC1CC1 + [CH2]Br", "bond_dissociation_enthalpy_kj_per_mol": 375}
{"substituent": "nitro", "molecule": "CC(CC1CC1)C[N+](=O)[O-]", "product": "C[CH]CC1CC1 + [CH2][N+](=O)[O-]", "bond_dissociation_enthalpy_kj_per_mol": 377}
{"substituent": "fluoro", "molecule": "CC(CF)CC1CC1", "product": "C[CH]CC1CC1 + [CH2]F", "bond_dissociation_enthalpy_kj_per_mol": 379}
{"substituent": "trifluoromethyl", "molecule": "CC(CC1CC1)CC(F)(F)F", "product": "C[CH]CC1CC1 + [CH2]C(F)(F)F", "bond_dissociation_enthalpy_kj_per_mol": 380}
{"substituent": "methylsulfonyl", "molecule": "CC(CC1CC1)CS(C)(=O)=O", "product": "C[CH]CC1CC1 + [CH2]S(C)(=O)=O", "bond_dissociation_enthalpy_kj_per_mol": 382}

{"substituent": "difluoromethyl", "molecule": "CC#CC(CC(F)F)OC(C)=O", "product": "CC#C[CH]CC(F)F + CC([O])=O", "bond_dissociation_enthalpy_kj_per_mol": 316}
{"substituent": "isopropyl", "molecule": "CC#CC(CC(C)C)OC(C)=O", "product": "CC#C[CH]CC(C)C + CC([O])=O", "bond_dissociation_enthalpy_kj_per_mol": 319}
{"substituent": "H", "molecule": "CC#CC(C)OC(C)=O", "product": "CC#C[CH]C + CC([O])=O", "bond_dissociation_enthalpy_kj_per_mol": 319}
{"substituent": "methylthio", "molecule": "CC#CC(CSC)OC(C)=O", "product": "CC#C[CH]CSC + CC([O])=O", "bond_dissociation_enthalpy_kj_per_mol": 322}
{"substituent": "2-furyl", "molecule": "CC#CC(Cc1ccco1)OC(C)=O", "product": "CC#C[CH]Cc1ccco1 + CC([O])=O", "bond_dissociation_enthalpy_kj_per_mol": 322}
{"substituent": "4-fluorophenyl", "molecule": "CC#CC(Cc1ccc(F)cc1)OC(C)=O", "product": "CC#C[CH]Cc1ccc(F)cc1 + CC([O])=O", "bond_dissociation_enthalpy_kj_per_mol": 323}
{"substituent": "4-aminophenyl", "molecule": "CC#CC(Cc1ccc(N)cc1)OC(C)=O", "product": "CC#C[CH]Cc1ccc(N)cc1 + CC([O])=O", "bond_dissociation_enthalpy_kj_per_mol": 323}

{"substituent": "trimethylsilyl", "molecule": "C=CCC(=N)[Si](C)(C)C", "product": "[CH2]C=C + C[Si](C)(C)[C]=N", "bond_dissociation_enthalpy_kj_per_mol": 275}
{"substituent": "4-methylphenyl", "molecule": "C=CCC(=N)c1ccc(C)cc1", "product": "[CH2]C=C + Cc1ccc([C]=N)cc1", "bond_dissociation_enthalpy_kj_per_mol": 308}
{"substituent": "H", "molecule": "C=CCC=N", "product": "[CH2]C=C + [CH]=N", "bond_dissociation_enthalpy_kj_per_mol": 310}
{"substituent": "benzyl", "molecule": "C=CCC(=N)Cc1ccccc1", "product": "[CH2]C=C + N=[C]Cc1ccccc1", "bond_dissociation_enthalpy_kj_per_mol": 316}
{"substituent": "amino", "molecule": "C=CCC(=N)N", "product": "[CH2]C=C + N=[C]N", "bond_dissociation_enthalpy_kj_per_mol": 317}
{"substituent": "methoxy", "molecule": "C=CCC(=N)OC", "product": "[CH2]C=C + CO[C]=N", "bond_dissociation_enthalpy_kj_per_mol": 335}